# Acidities (calculated, gas phase, 298.15 K, ±0.4 kcal/mol)

## CN(C=O)CCC#N

ion formed	atom	deprotonation enthalpy (kcal/mol)
CN(C=O)C[CH-]C#N	C	360.2

## NC(CO)CC1CC1

ion formed	atom	deprotonation enthalpy (kcal/mol)
NC(C[O-])CC1CC1	O	371.7
[NH-]C(CO)CC1CC1	N	381.6

## COCC=C=CO

ion formed	atom	deprotonation enthalpy (kcal/mol)
COCC=C=C[O-]	O	349.3

## CS(=O)C1CCO1

ion formed	atom	deprotonation enthalpy (kcal/mol)
[CH2-]S(=O)C1CCO1	C	373.2
CS(=O)[C-]1CCO1	C	378.6